Conformers (calculated, isolated molecules, atoms numbered as in the SMILES, hydrogens last, from a machine-learned potential, ±0.4 kJ/mol)

CC(=O)OCNc1cccc(C(=O)O)c1:

conformer: shape | ΔE (kJ/mol)
- 1: C1-C2-O4-C5 178°; C2-O4-C5-N6 -68°; O4-C5-N6-C7 -63°; C5-N6-C7-C8 166°; C10-C11-C12-O13 179° | 0.0
- 2: C1-C2-O4-C5 -179°; C2-O4-C5-N6 69°; O4-C5-N6-C7 63°; C5-N6-C7-C8 -170°; C10-C11-C12-O13 1° | 0.9
- 3: C1-C2-O4-C5 -178°; C2-O4-C5-N6 70°; O4-C5-N6-C7 64°; C5-N6-C7-C8 11°; C10-C11-C12-O13 -180° | 1.1
- 4: C1-C2-O4-C5 178°; C2-O4-C5-N6 -69°; O4-C5-N6-C7 -62°; C5-N6-C7-C8 -15°; C10-C11-C12-O13 0° | 1.5
- 5: C1-C2-O4-C5 177°; C2-O4-C5-N6 -177°; O4-C5-N6-C7 66°; C5-N6-C7-C8 -171°; C10-C11-C12-O13 179° | 9.8

CP(C)[C@@H](O)CC(=O)C[C@@H]1CO1:

- 1: C1-P2-C4-O5 53°; P2-C4-O5-H20 -173°; P2-C4-C6-C7 175°; C4-C6-C7-O8 7°; C6-C7-C9-C10 97°; hydrogen bond O5-H···O8 2.08 Å | 0.0
- 2: C1-P2-C4-O5 -49°; P2-C4-O5-H20 -173°; P2-C4-C6-C7 174°; C4-C6-C7-O8 8°; C6-C7-C9-C10 96°; hydrogen bond O5-H···O8 2.09 Å | 3.7
- 3: C1-P2-C4-O5 163°; P2-C4-O5-H20 87°; P2-C4-C6-C7 -60°; C4-C6-C7-O8 -61°; C6-C7-C9-C10 85°; hydrogen bond O5-H···O8 1.99 Å | 9.1
- 4: C1-P2-C4-O5 167°; P2-C4-O5-H20 -172°; P2-C4-C6-C7 -177°; C4-C6-C7-O8 -4°; C6-C7-C9-C10 -89°; hydrogen bond O5-H···O8 2.13 Å | 10.4
- 5: C1-P2-C4-O5 61°; P2-C4-O5-H20 77°; P2-C4-C6-C7 -66°; C4-C6-C7-O8 -30°; C6-C7-C9-C10 39°; hydrogen bond O5-H···O8 1.94 Å | 12.2

CP(C)[C@@H](O)CC(=O)C[C@H]1CO1:

- 1: C1-P2-C4-O5 52°; P2-C4-O5-H20 -171°; P2-C4-C6-C7 176°; C4-C6-C7-O8 2°; C6-C7-C9-C10 -178°; hydrogen bond O5-H···O8 2.11 Å | 0.0
- 2: C1-P2-C4-O5 65°; P2-C4-O5-H20 -175°; P2-C4-C6-C7 180°; C4-C6-C7-O8 8°; C6-C7-C9-C10 84°; hydrogen bond O5-H···O8 2.10 Å | 1.8
- 3: C1-P2-C4-O5 167°; P2-C4-O5-H20 -173°; P2-C4-C6-C7 -178°; C4-C6-C7-O8 0°; C6-C7-C9-C10 177°; hydrogen bond O5-H···O8 2.12 Å | 5.2
- 4: C1-P2-C4-O5 162°; P2-C4-O5-H20 82°; P2-C4-C6-C7 -62°; C4-C6-C7-O8 -47°; C6-C7-C9-C10 169°; hydrogen bond O5-H···O8 1.95 Å | 6.7
- 5: C1-P2-C4-O5 -37°; P2-C4-O5-H20 78°; P2-C4-C6-C7 -72°; C4-C6-C7-O8 -25°; C6-C7-C9-C10 56°; hydrogen bond O5-H···O8 2.02 Å | 6.9